Conformers of C/N=C(\Cc1ccc(N)cc1)c1ccc(F)cc1 (computed, isolated molecules, atoms numbered as in the SMILES, hydrogens last, from a machine-learned potential, ±0.4 kJ/mol)

| conformer | shape | energy above the lowest (kJ/mol) |
| --- | --- | --- |
| 1 | N2-C3-C4-C5 99°; C3-C4-C5-C6 153°; C7-C8-N9-H26 -156°; N2-C3-C12-C13 11° | 0.00 |
| 2 | N2-C3-C4-C5 98°; C3-C4-C5-C6 152°; C7-C8-N9-H26 -27°; N2-C3-C12-C13 -166° | 0.00 |
| 3 | N2-C3-C4-C5 97°; C3-C4-C5-C6 157°; C7-C8-N9-H26 157°; N2-C3-C12-C13 -165° | 0.14 |
| 4 | N2-C3-C4-C5 92°; C3-C4-C5-C6 -10°; C7-C8-N9-H26 27°; N2-C3-C12-C13 16° | 0.44 |
| 5 | N2-C3-C4-C5 82°; C3-C4-C5-C6 -157°; C7-C8-N9-H26 -27°; N2-C3-C12-C13 16° | 1.90 |